# Calculated geometry (isolated molecules, Å, at the energy minimum)

## C1CS[C@@H]2NCC[C@@H]2CN1, C7H14N2S

Rotational constants (GHz): 1.820, 1.045, 0.792

24
C7H14N2S
H 0.043 -3.220 0.426
H 0.904 1.181 -2.245
H -1.918 -1.184 1.065
H -1.655 -3.125 -0.014
N 0.850 0.995 -1.252
H 0.357 2.763 1.389
C 0.731 1.843 0.946
C 1.344 2.109 -0.441
H 0.936 -0.869 0.910
C -0.750 -2.532 0.118
H -0.432 -2.642 -2.025
H 0.170 -0.341 2.391
H 0.993 3.075 -0.823
H -1.150 1.704 -1.092
H 0.681 -1.549 -1.211
C -0.531 0.833 -0.824
C -0.014 -0.531 1.330
S -1.382 -0.508 -1.683
H 2.432 2.123 -0.428
H -1.339 1.136 1.155
N -1.002 -1.592 1.196
C -0.398 0.813 0.705
H 1.473 1.429 1.629
C -0.347 -1.910 -1.222

## Cc1c(NC(=O)Nc2cnccn2)ccc2c(F)c[nH]c12, C14H12FN5O

Rotational constants (GHz): 0.922, 0.130, 0.119

33
C14H12FN5O
C -4.333 -1.764 3.226
C 1.209 0.226 -1.405
N 2.733 1.159 -3.150
C 1.868 1.256 -2.090
C 0.330 -1.287 1.136
C 3.149 2.424 -3.525
H 2.243 -1.656 -1.370
N -0.490 -2.051 1.986
H 0.503 -1.788 -1.545
H 0.691 4.037 -0.494
F 2.651 4.647 -2.774
C 1.700 2.622 -1.785
C 0.216 1.997 -0.033
H -1.704 -3.604 3.722
H 3.840 2.583 -4.332
C -1.805 -1.908 2.372
O 1.512 -1.561 1.075
H 0.047 -2.760 2.456
H 1.468 -1.260 -2.920
C 2.524 3.319 -2.713
C -2.329 -2.816 3.318
H -4.437 -0.088 1.887
H -1.259 -0.125 0.703
N -2.557 -0.939 1.866
H 3.099 0.304 -3.519
H -0.428 2.242 0.801
C -3.825 -0.877 2.301
H -5.356 -1.700 3.566
C 0.843 2.997 -0.743
C 1.370 -1.199 -1.835
N -3.573 -2.747 3.741
N -0.301 -0.316 0.433
C 0.403 0.634 -0.352

## c1cnc2c(n1)COCO2, C6H6N2O2

Rotational constants (GHz): 3.062, 1.278, 0.926

16
C6H6N2O2
N -1.289 -1.087 -1.083
H -2.158 -2.848 -0.453
O -0.266 0.862 -1.629
H -0.254 2.483 -0.376
N 0.102 -1.144 1.345
H -0.946 -2.883 1.737
C -0.786 -2.089 1.021
C -1.460 -2.065 -0.189
C 1.313 0.887 0.744
H 0.669 2.618 -1.915
C -0.433 -0.144 -0.743
H 0.957 1.564 1.528
O 1.598 1.610 -0.445
C 0.420 1.978 -1.078
C 0.289 -0.175 0.462
H 2.242 0.431 1.074

## CC(=O)c1cnnc(Cc2nncnc2COc2conn2)n1, C12H10N8O3

Rotational constants (GHz): 0.516, 0.194, 0.166

33
C12H10N8O3
C -0.261 -0.796 -0.825
N -3.725 1.625 -2.902
C 0.470 1.161 1.598
H -3.753 3.666 -2.989
N 1.789 0.119 2.942
N 0.475 -0.006 -1.598
H -2.080 -0.700 0.213
O 2.527 1.128 2.301
H 3.403 -1.203 -0.836
N -3.181 0.551 -2.331
N 1.806 -0.157 -1.599
H 1.839 -4.286 2.492
H 0.408 -4.043 1.445
N 0.211 -1.762 -0.017
N -2.358 3.055 -1.586
C 1.263 -3.566 1.920
C -1.818 1.989 -1.024
C 1.680 1.762 1.474
N 0.600 0.158 2.520
O -0.714 1.333 1.000
H 0.866 -2.787 2.572
C 2.145 -2.943 0.885
C -3.294 2.813 -2.510
C -1.747 -0.598 -0.819
C 1.522 -1.908 -0.021
C -0.713 2.289 -0.055
C 2.329 -1.096 -0.828
O 3.319 -3.203 0.741
H -0.855 3.293 0.344
H 0.233 2.240 -0.602
C -2.238 0.696 -1.403
H -2.214 -1.400 -1.392
H 2.069 2.575 0.893

## N[C@@]12CCC[C@@H]1C[C@@H](OCc1cnccn1)CC2, C14H21N3O

Rotational constants (GHz): 1.312, 0.164, 0.154

39
C14H21N3O
N -3.128 1.013 -0.832
C 0.150 -0.400 -0.130
H 0.936 1.337 -2.200
H -1.228 2.733 -0.613
H -0.962 0.997 1.011
C -0.656 2.222 -3.401
C 1.232 -2.551 3.246
H -3.437 1.957 -0.635
N 3.329 -1.419 3.264
C -2.089 1.841 -2.991
C 1.823 -0.811 1.493
C 3.611 -2.136 4.351
H -3.894 0.549 -1.307
N 1.516 -3.266 4.336
C 0.187 2.124 -2.105
H -0.622 3.221 -3.830
H -2.621 1.281 -3.762
H 2.960 -3.622 5.769
H -0.747 -0.400 -2.740
H 2.575 -1.023 0.722
H 1.917 0.246 1.758
H 4.577 -1.974 4.809
C -1.036 -1.126 -0.733
H 0.728 3.044 -1.892
C -0.220 1.039 0.210
H -2.672 2.740 -2.777
O 0.534 -1.126 1.032
C 2.133 -1.630 2.712
H 0.270 -2.704 2.782
C 2.712 -3.052 4.884
C -0.805 1.792 -0.981
H -0.273 1.541 -4.159
H 0.647 1.582 0.590
H -2.383 -0.930 -2.413
H 0.987 -0.421 -0.841
C -1.946 1.044 -1.687
C -1.531 -0.400 -1.978
H -1.829 -1.165 0.014
H -0.746 -2.149 -0.973

## N[C@@]12CCC[C@H]1C[C@@H](OCc1cnccn1)CC2, C14H21N3O

Rotational constants (GHz): 1.389, 0.158, 0.149

39
C14H21N3O
H 0.126 1.577 -0.167
C 0.052 0.567 0.263
C 3.542 -0.809 -1.864
H -6.436 1.937 1.821
C -5.435 1.699 2.154
O -1.061 0.535 1.146
H 1.402 0.603 -2.012
H 0.918 -2.314 -2.673
H 1.544 -2.250 0.345
C -5.132 1.616 3.507
H 3.410 -0.022 0.964
C 1.357 -1.342 -2.891
C 2.887 -1.475 -3.096
C -3.288 1.194 1.637
H 3.213 -0.995 -4.018
H 3.140 -2.454 0.139
H 0.852 -0.933 -3.766
H -1.985 0.869 3.317
H -0.910 -0.167 -1.534
H 2.787 1.213 -0.124
N -3.906 1.321 3.939
H -2.108 1.918 0.024
H 1.346 1.089 1.881
H -0.280 -1.427 -0.484
C 2.436 -0.792 -0.814
C -2.986 1.111 2.995
H -5.892 1.789 4.257
H -2.661 0.250 -0.152
C -0.072 -0.432 -0.887
C 1.224 -0.427 -1.677
H 3.170 -2.523 -3.158
H 3.837 0.218 -2.089
N -4.518 1.488 1.211
C 2.572 0.232 0.310
H 4.431 -1.340 -1.521
C 1.279 0.306 1.125
H 1.115 -0.630 1.665
C -2.262 0.975 0.563
N 2.290 -2.172 -0.334